Calculated conformers of O=C(OCO)OCBr (isolated molecules, atoms numbered as in the SMILES, hydrogens last, from a machine-learned potential, ±0.4 kJ/mol):

conformer,shape,ΔE (kJ/mol)
1,O1-C2-O3-C4 1°; C2-O3-C4-O5 -67°; O3-C4-O5-H11 76°; O1-C2-O6-C7 -4°; C2-O6-C7-Br8 -83°; hydrogen bond O5-H···O1 2.25 Å,0.0
2,O1-C2-O3-C4 -2°; C2-O3-C4-O5 67°; O3-C4-O5-H11 -75°; O1-C2-O6-C7 0°; C2-O6-C7-Br8 -179°; hydrogen bond O5-H···O1 2.24 Å,9.9
3,O1-C2-O3-C4 0°; C2-O3-C4-O5 -67°; O3-C4-O5-H11 74°; O1-C2-O6-C7 175°; C2-O6-C7-Br8 -80°; hydrogen bond O5-H···O1 2.22 Å,12.6
4,O1-C2-O3-C4 1°; C2-O3-C4-O5 -180°; O3-C4-O5-H11 -71°; O1-C2-O6-C7 -5°; C2-O6-C7-Br8 -84°,14.3
5,O1-C2-O3-C4 -1°; C2-O3-C4-O5 176°; O3-C4-O5-H11 70°; O1-C2-O6-C7 -5°; C2-O6-C7-Br8 -84°,15.0

13
O=C(OCO)OCBr conformer 1, 0.0 kJ/mol
O -0.0955 -0.3473 -1.0111
C 0.0670 -0.0883 0.1533
O -0.2324 1.0512 0.7537
C -0.8324 2.0182 -0.1381
O 0.0506 2.4681 -1.0919
O 0.6038 -0.9151 1.0662
C 0.9018 -2.2007 0.5944
Br -0.6617 -3.3484 0.6362
H -1.0886 2.8462 0.5100
H -1.7166 1.5547 -0.5721
H 0.1411 1.7693 -1.7471
H 1.6205 -2.6263 1.2797
H 1.2424 -2.1815 -0.4331

13
O=C(OCO)OCBr conformer 2, 9.9 kJ/mol
O -0.8373 -0.2310 0.6837
C 0.1040 0.1413 0.0246
O 1.0612 -0.6251 -0.4725
C 0.9082 -2.0184 -0.1195
O -0.1949 -2.5900 -0.7096
O 0.3418 1.4083 -0.3228
C -0.6467 2.3074 0.1594
Br -0.1574 4.0577 -0.4454
H 0.8768 -2.0767 0.9673
H 1.7954 -2.4896 -0.5221
H -0.9677 -2.2675 -0.2352
H -1.6202 2.0667 -0.2504
H -0.6631 2.3168 1.2426

13
O=C(OCO)OCBr conformer 3, 12.6 kJ/mol
O -0.8787 0.7618 -1.5339
C -0.2269 0.0233 -0.8502
O -0.2816 -0.0581 0.4770
C -1.2342 0.8694 1.0577
O -0.8539 2.1764 0.8870
O 0.6497 -0.8370 -1.3951
C 1.4650 -1.6160 -0.5607
Br 2.9890 -0.6140 0.0998
H -1.2116 0.6389 2.1152
H -2.2034 0.6505 0.6131
H -1.0107 2.3987 -0.0366
H 0.9349 -1.9861 0.3066
H 1.8624 -2.4077 -1.1799

13
O=C(OCO)OCBr conformer 4, 14.3 kJ/mol
O 1.0337 0.8622 -0.0981
C 0.0341 0.2140 -0.2416
O -0.1392 -1.0553 0.0897
C 1.0281 -1.6589 0.6971
O 0.7203 -2.9659 0.9837
O -1.1173 0.6570 -0.7864
C -1.1280 2.0210 -1.0999
Br -1.5870 3.0982 0.4496
H 1.2873 -1.0674 1.5739
H 1.8403 -1.6519 -0.0222
H 0.0986 -2.9883 1.7142
H -0.1570 2.3641 -1.4342
H -1.9139 2.1712 -1.8258